Computed reaction thermochemistry (gas phase, 298.15 K, ±3 kJ/mol)

reaction	type	ΔH (kJ/mol)	Gibbs energy of reaction (kJ/mol)	log10 K
NCOc1cccc(C(=O)O)c1 + chlorine (ClCl) → NC(Cl)Oc1cccc(C(=O)O)c1 + hydrogen chloride (Cl)	chlorination of a saturated carbon	-131	-128	22.4
NCOc1cccc(C(=O)O)c1 + chlorine (ClCl) → NCOc1cc(Cl)cc(C(=O)O)c1 + hydrogen chloride (Cl)	chlorination of the aromatic ring	-121	-120	21.0
NCOc1cccc(C(=O)O)c1 + chlorine (ClCl) → NCOc1ccc(Cl)c(C(=O)O)c1 + hydrogen chloride (Cl)	chlorination of the aromatic ring	-97	-95	16.6
NCOc1cccc(C(=O)O)c1 + methanol (CO) → COC(=O)c1cccc(OCN)c1 + water (O)	esterification with methanol	-21	-17	3.0
FC(COc1ccccc1)c1ccco1 + methane (C) → CCOc1ccccc1 + 2-fluoromethylfuran (FCc1ccco1)	exchange of groups with methane	25	12	-2.0
FC(COc1ccccc1)c1ccco1 + chlorine (ClCl) → FC(Cl)(COc1ccccc1)c1ccco1 + hydrogen chloride (Cl)	chlorination of a saturated carbon	-122	-119	20.8
FC(COc1ccccc1)c1ccco1 + nitric acid (O[N+](=O)[O-]) → O=[N+]([O-])c1ccc(C(F)COc2ccccc2)o1 + water (O)	nitration of the aromatic ring with nitric acid	-104	-97	16.9
FC(COc1ccccc1)c1ccco1 + methane (C) → CC(F)c1ccco1 + anisole (COc1ccccc1)	exchange of groups with methane	13	2	-0.4
C=Cc1cnc(S)nc1 + 1,3-butadiene (C=CC=C) → Sc1ncc(C2CC=CCC2)cn1	Diels-Alder reaction with 1,3-butadiene	-159	-97	16.9
C=Cc1cnc(S)nc1 + hydrogen chloride (Cl) → CC(Cl)c1cnc(S)nc1	addition of hydrogen chloride to the C=C bond	-57	-11	2.0
C=Cc1cnc(S)nc1 + water (O) → OCCc1cnc(S)nc1	addition of water to the C=C bond	-30	16	-2.8
C=Cc1cnc(S)nc1 + hydrogen bromide (Br) → CC(Br)c1cnc(S)nc1	addition of hydrogen bromide to the C=C bond	-66	-20	3.5